Reaction thermochemistry, calculated (gas phase, 298.15 K, ±0.7 kcal/mol)

reaction: heat of reaction (kcal/mol) | Gibbs energy of reaction (kcal/mol)
CC(=O)Oc1cc(S(C)=O)[nH]n1 + O[N+](=O)[O-] -> CC(=O)Oc1n[nH]c(S(C)=O)c1[N+](=O)[O-] + O: -28.0 | -25.7
CC(=O)Oc1cc(S(C)=O)[nH]n1 + C -> CC + CS(=O)c1cc(OC=O)n[nH]1: 10.4 | 10.1
CC(=O)Oc1cc(S(C)=O)[nH]n1 + ClCl -> CC(=O)Oc1cc(S(=O)CCl)[nH]n1 + Cl: -23.9 | -23.2
CC(=O)Oc1cc(S(C)=O)[nH]n1 + ClCl -> CC(=O)Oc1n[nH]c(S(C)=O)c1Cl + Cl: -25.4 | -24.9
CC(=O)Oc1cc(S(C)=O)[nH]n1 + O -> CC(=O)O + CS(=O)c1cc(O)n[nH]1: -3.9 | -5.2
CC(=O)Oc1cc(S(C)=O)[nH]n1 + ClCl -> CS(=O)c1cc(OC(=O)CCl)n[nH]1 + Cl: -22.5 | -21.7
O=CCSC[N+](=O)[O-] + 3 [H][H] -> NCSCC=O + 2 O: -108.4 | -105.1
O=CCSC[N+](=O)[O-] + O -> O=[N+]([O-])CSCC(O)O: -11.1 | 1.3
O=CCSC[N+](=O)[O-] + CO -> COC(O)CSC[N+](=O)[O-]: -16.7 | -2.9
O=CCSC[N+](=O)[O-] + NO -> O=[N+]([O-])CSCC=NO + O: -14.0 | -12.6
O=CCSC[N+](=O)[O-] + C -> C=O + CCSC[N+](=O)[O-]: 9.2 | 7.7
O=CCSC[N+](=O)[O-] + [H][H] -> O=[N+]([O-])CSCCO: -19.1 | -9.7
O=CCSC[N+](=O)[O-] + ClCl -> O=CCSC(Cl)[N+](=O)[O-] + Cl: -22.1 | -21.6
O=CCSC[N+](=O)[O-] + C#N -> N#CC(O)CSC[N+](=O)[O-]: -13.1 | -1.7
CC(C)c1cccc(C(=O)C[N+](=O)[O-])c1 + O[N+](=O)[O-] -> CC(C)c1cc(C(=O)C[N+](=O)[O-])ccc1[N+](=O)[O-] + O: -25.8 | -24.1
CC(C)c1cccc(C(=O)C[N+](=O)[O-])c1 + O[N+](=O)[O-] -> CC(C)c1cc(C(=O)C[N+](=O)[O-])cc([N+](=O)[O-])c1 + O: -29.0 | -27.7
CC(C)c1cccc(C(=O)C[N+](=O)[O-])c1 + C -> CC(C)c1cccc(C=O)c1 + CC[N+](=O)[O-]: 3.0 | 0.2
CC(C)c1cccc(C(=O)C[N+](=O)[O-])c1 + [H][H] -> CC(C)c1cccc(C(O)C[N+](=O)[O-])c1: -17.7 | -8.6
CC(C)c1cccc(C(=O)C[N+](=O)[O-])c1 + CO -> COC(O)(C[N+](=O)[O-])c1cccc(C(C)C)c1: -12.8 | 0.7
CC(C)c1cccc(C(=O)C[N+](=O)[O-])c1 + ClCl -> CC(C)c1cc(Cl)cc(C(=O)C[N+](=O)[O-])c1 + Cl: -28.8 | -28.2
CC(C)c1cccc(C(=O)C[N+](=O)[O-])c1 + ClCl -> CC(C)c1cccc(C(=O)C(Cl)[N+](=O)[O-])c1 + Cl: -22.3 | -21.4
CC(C)c1cccc(C(=O)C[N+](=O)[O-])c1 + C -> CC(=O)c1cccc(C(C)C)c1 + C[N+](=O)[O-]: -0.9 | -4.1
CC(C)(C)CC(N)C[N+](=O)[O-] + ClCl -> CC(C)(CCl)CC(N)C[N+](=O)[O-] + Cl: -30.3 | -29.4
CC(C)(C)CC(N)C[N+](=O)[O-] + 3 [H][H] -> CC(C)(C)CC(N)CN + 2 O: -103.0 | -99.4
CC(C)(C)CC(N)C[N+](=O)[O-] + ClCl -> CC(C)(C)CC(N)(Cl)C[N+](=O)[O-] + Cl: -31.2 | -29.6
CC(C)(C)CC(N)C[N+](=O)[O-] + C -> CC(C)C + CCC(N)C[N+](=O)[O-]: 3.3 | 1.3
NC(=O)N1CC(S)CC1=O + ClCl -> NC(=O)N1CC(S)C(Cl)C1=O + Cl: -26.2 | -25.4
NC(=O)N1CC(S)CC1=O + ClCl -> NC(=O)N1C(=O)CC(S)C1Cl + Cl: -30.0 | -29.0
NC(=O)N1CC(S)CC1=O + O -> N + O=C(O)N1CC(S)CC1=O: 3.4 | 3.9
C=CCP(C)(C)=O + ClCl -> C=CC(Cl)P(C)(C)=O + Cl: -27.6 | -26.7
C=CCP(C)(C)=O + Cl -> CP(C)(=O)CCCCl: -14.8 | -3.4
C=CCP(C)(C)=O + O -> CC(O)CP(C)(C)=O: -15.7 | -3.6
C=CCP(C)(C)=O + C -> C=CC + CP(C)(C)=O: 1.8 | 0.6
C=CCP(C)(C)=O + O -> CP(C)(=O)CCCO: -12.7 | -0.2
C=CCP(C)(C)=O + C=CC=C -> CP(C)(=O)CC1CC=CCC1: -39.1 | -23.9
C=CCP(C)(C)=O + Cl -> CC(Cl)CP(C)(C)=O: -16.5 | -5.3
C=CCP(C)(C)=O + C -> C=C + CCP(C)(C)=O: 5.7 | 4.9
NC(=O)CN=CCBr + N -> NCC=NCC(N)=O + Br: 3.6 | 3.8
NC(=O)CN=CCBr + C -> CBr + CC=NCC(N)=O: 1.6 | 0.0
NC(=O)CN=CCBr + Cl -> NC(=O)CN=CCCl + Br: 2.7 | 2.6
NC(=O)CN=CCBr + O -> N + O=C(O)CN=CCBr: 4.2 | 4.4
NC(=O)CN=CCBr + ClCl -> NC(=O)C(Cl)N=CCBr + Cl: -26.1 | -25.6
NC(=O)CN=CCBr + ClCl -> NC(=O)CN=CC(Cl)Br + Cl: -25.1 | -24.5
NC(=O)CN=CCBr + C -> CCN=CCBr + NC=O: 8.8 | 6.3
NC(=O)CN=CCBr + [H][H] -> NC(=O)CNCCBr: -22.7 | -13.6
C=CCCC(=O)OC(=O)CCCl + Cl -> CC(Cl)CCC(=O)OC(=O)CCCl: -17.9 | -6.9
C=CCCC(=O)OC(=O)CCCl + C -> C=CC + CCC(=O)OC(=O)CCCl: 1.9 | -1.0
C=CCCC(=O)OC(=O)CCCl + C=CC=C -> O=C(CCCl)OC(=O)CCC1CC=CCC1: -39.2 | -24.1
C=CCCC(=O)OC(=O)CCCl + C -> C=C + CCCC(=O)OC(=O)CCCl: 4.9 | 3.1
C=CCCC(=O)OC(=O)CCCl + ClCl -> C=CC(Cl)CC(=O)OC(=O)CCCl + Cl: -28.8 | -28.2
C=CCCC(=O)OC(=O)CCCl + Br -> O=C(CCCl)OC(=O)CCCCBr: -17.8 | -6.4
C=CCCC(=O)OC(=O)CCCl + O -> C=CCCC(=O)OC(=O)CCO + Cl: 4.0 | 5.0
C=CCCC(=O)OC(=O)CCCl + BrBr -> O=C(CCCl)OC(=O)CCC(Br)CBr: -29.8 | -17.8